## Geometry, calculated (gas phase, Å, at the energy minimum)

### CC(=O)N[C@H]1C[C@H](B(O)O)[C@H]([P@](C)CF)CN1, C9H19BFN2O3P

Rotational constants (GHz): 0.813, 0.202, 0.183

36
CC(=O)N[C@H]1C[C@H](B(O)O)[C@H]([P@](C)CF)CN1 C9H19BFN2O3P
C -5.142 -0.483 1.332
C -3.662 -0.358 1.599
O -3.217 -0.223 2.721
N -2.865 -0.400 0.490
C -1.435 -0.268 0.564
C -0.767 -1.162 -0.474
C 0.762 -1.016 -0.396
B 1.322 -1.713 0.930
O 0.592 -2.758 1.415
O 2.470 -1.395 1.584
C 1.116 0.471 -0.610
P 2.935 0.810 -0.600
C 2.985 2.586 -1.041
C 3.326 0.105 -2.261
F 4.665 0.327 -2.554
C 0.390 1.318 0.446
N -1.056 1.139 0.434
H -5.563 -1.190 2.041
H -5.369 -0.805 0.317
H -5.606 0.485 1.507
H -3.290 -0.571 -0.404
H -1.142 -0.583 1.567
H -1.056 -2.198 -0.304
H -1.118 -0.865 -1.470
H 1.186 -1.603 -1.221
H 1.010 -3.146 2.188
H 2.964 -0.664 1.188
H 0.733 0.781 -1.593
H 3.989 2.819 -1.394
H 2.266 2.826 -1.827
H 2.784 3.200 -0.166
H 2.730 0.580 -3.044
H 3.149 -0.971 -2.273
H 0.753 1.050 1.443
H 0.594 2.379 0.304
H -1.433 1.496 -0.437

### CC(=O)N[C@H]1C[C@H](B(O)O)[C@H]([P@@](C)CF)CN1, C9H19BFN2O3P

Rotational constants (GHz): 0.756, 0.234, 0.197

36
CC(=O)N[C@H]1C[C@H](B(O)O)[C@H]([P@@](C)CF)CN1 C9H19BFN2O3P
C -3.359 2.965 -2.636
C -2.768 2.155 -1.513
O -3.467 1.588 -0.683
N -1.413 2.092 -1.463
C -0.789 1.232 -0.482
C -0.947 -0.241 -0.827
C -0.355 -1.079 0.306
B -1.222 -0.922 1.658
O -2.494 -0.443 1.657
O -0.774 -1.307 2.884
C 1.145 -0.709 0.370
P 2.077 -1.753 1.578
C 2.209 -3.310 0.623
C 3.785 -1.115 1.346
F 4.147 -0.996 0.006
C 1.292 0.785 0.646
N 0.624 1.559 -0.409
H -3.917 2.298 -3.290
H -2.607 3.494 -3.217
H -4.061 3.680 -2.214
H -0.862 2.382 -2.253
H -1.303 1.433 0.465
H -0.421 -0.425 -1.768
H -2.002 -0.462 -0.987
H -0.438 -2.138 0.029
H -2.817 -0.045 0.843
H 0.143 -1.600 2.891
H 1.586 -0.898 -0.615
H 2.578 -3.132 -0.386
H 1.234 -3.791 0.573
H 2.888 -3.987 1.141
H 3.890 -0.135 1.810
H 4.485 -1.802 1.823
H 0.879 1.008 1.642
H 2.342 1.077 0.642
H 0.714 2.544 -0.187

### CC(=O)N[C@H]1C[C@@H](B(O)O)[C@H]([P@](C)CF)CN1, C9H19BFN2O3P

Rotational constants (GHz): 0.746, 0.219, 0.195

36
CC(=O)N[C@H]1C[C@@H](B(O)O)[C@H]([P@](C)CF)CN1 C9H19BFN2O3P
C 3.413 2.710 3.256
C 2.236 1.823 2.940
O 1.668 1.168 3.800
N 1.840 1.798 1.640
C 0.814 0.882 1.199
C 0.424 1.195 -0.230
C -0.650 0.227 -0.759
B -0.968 0.612 -2.261
O -2.214 0.896 -2.735
O 0.080 0.711 -3.128
C -0.166 -1.224 -0.556
P -1.292 -2.632 -0.992
C -1.560 -2.466 -2.798
C -2.935 -2.101 -0.359
F -3.487 -0.949 -0.952
C 0.261 -1.435 0.897
N 1.304 -0.487 1.269
H 4.255 2.079 3.534
H 3.702 3.346 2.423
H 3.161 3.326 4.115
H 2.454 2.184 0.944
H -0.048 1.028 1.864
H 1.315 1.120 -0.857
H 0.061 2.225 -0.283
H -1.550 0.364 -0.150
H -2.898 0.679 -2.097
H -0.215 0.955 -4.009
H 0.720 -1.388 -1.181
H -2.139 -3.325 -3.135
H -0.590 -2.503 -3.293
H -2.078 -1.557 -3.093
H -3.648 -2.907 -0.532
H -2.873 -1.912 0.713
H -0.627 -1.339 1.544
H 0.652 -2.444 1.029
H 1.577 -0.660 2.231

### C[S@](=O)CC(=N)OCC(F)(F)F, C5H8F3NO2S

Rotational constants (GHz): 1.948, 0.345, 0.332

20
C[S@](=O)CC(=N)OCC(F)(F)F C5H8F3NO2S
C 1.880 1.316 -1.076
S 1.177 2.626 -0.070
O 1.886 2.591 1.230
C -0.453 1.859 0.208
C -0.335 0.477 0.774
N 0.250 0.115 1.833
O -0.921 -0.427 -0.050
C -0.820 -1.769 0.389
C -1.444 -2.620 -0.687
F -2.728 -2.323 -0.883
F -0.815 -2.486 -1.856
F -1.371 -3.906 -0.329
H 2.881 1.642 -1.343
H 1.930 0.404 -0.485
H 1.276 1.178 -1.972
H -0.941 2.528 0.914
H -0.997 1.862 -0.734
H 0.681 0.917 2.286
H 0.218 -2.064 0.525
H -1.355 -1.919 1.325